Effects of one substituent, calculated (isolated molecules, 298.15 K, ±0.6 kcal/mol)

**Bond dissociation enthalpy**

substituent: molecule, product, bond dissociation enthalpy (kcal/mol)
- dimethylphosphino: CP(C)c1cc(=O)cco1, CP(C)c1cc(=O)c[c]o1 + [H], 111.9
- 4-aminophenyl: Nc1ccc(-c2cc(=O)cco2)cc1, Nc1ccc(-c2cc(=O)c[c]o2)cc1 + [H], 112.3
- 2-thienyl: O=c1ccoc(-c2cccs2)c1, O=c1c[c]oc(-c2cccs2)c1 + [H], 112.7
- 4-pyridyl: O=c1ccoc(-c2ccncc2)c1, O=c1c[c]oc(-c2ccncc2)c1 + [H], 112.8
- 4-nitrophenyl: O=c1ccoc(-c2ccc([N+](=O)[O-])cc2)c1, O=c1c[c]oc(-c2ccc([N+](=O)[O-])cc2)c1 + [H], 112.9
- 2-oxopropyl: CC(=O)Cc1cc(=O)cco1, CC(=O)Cc1cc(=O)c[c]o1 + [H], 112.9
- formyl: O=Cc1cc(=O)cco1, O=Cc1cc(=O)c[c]o1 + [H], 113.4
- methylsulfonyl: CS(=O)(=O)c1cc(=O)cco1, CS(=O)(=O)c1cc(=O)c[c]o1 + [H], 113.7

**Deprotonation enthalpy**

substituent: molecule, product, deprotonation enthalpy (kcal/mol)
- nitro: O=C(NC[N+](=O)[O-])c1cccc(CO)c1, O=C(N[CH-][N+](=O)[O-])c1cccc(CO)c1, 340.4
- formyl: O=CCNC(=O)c1cccc(CO)c1, O=C[CH-]NC(=O)c1cccc(CO)c1, 345.1
- acetyl: CC(=O)CNC(=O)c1cccc(CO)c1, CC(=O)[CH-]NC(=O)c1cccc(CO)c1, 347.9
- cyano: N#CCNC(=O)c1cccc(CO)c1, N#C[CH-]NC(=O)c1cccc(CO)c1, 350.8
- carboxy: O=C(O)CNC(=O)c1cccc(CO)c1, O=C(O)[CH-]NC(=O)c1cccc(CO)c1, 351.6
- methoxycarbonyl: COC(=O)CNC(=O)c1cccc(CO)c1, COC(=O)[CH-]NC(=O)c1cccc(CO)c1, 354.6
- methylsulfonyl: CS(=O)(=O)CNC(=O)c1cccc(CO)c1, CS(=O)(=O)[CH-]NC(=O)c1cccc(CO)c1, 357.2
- carbamoyl: NC(=O)CNC(=O)c1cccc(CO)c1, NC(=O)[CH-]NC(=O)c1cccc(CO)c1, 357.2

**Hydrogenation of the C=O bond with [H][H]**

substituent: molecule, product, reaction enthalpy (kcal/mol)
- 4-chlorophenyl: O=C(CC(O)c1ccc(Cl)cc1)C[N+](=O)[O-], O=[N+]([O-])CC(O)CC(O)c1ccc(Cl)cc1, -19.5
- chloromethyl: O=C(CC(O)CCl)C[N+](=O)[O-], O=[N+]([O-])CC(O)CC(O)CCl, -19.4
- H: O=C(CCO)C[N+](=O)[O-], O=[N+]([O-])CC(O)CCO, -19.1
- hydroxymethyl: O=C(CC(O)CO)C[N+](=O)[O-], O=[N+]([O-])CC(O)CC(O)CO, -18.6
- methyl: CC(O)CC(=O)C[N+](=O)[O-], CC(O)CC(O)C[N+](=O)[O-], -17.5
- methylsulfonyl: CS(=O)(=O)C(O)CC(=O)C[N+](=O)[O-], CS(=O)(=O)C(O)CC(O)C[N+](=O)[O-], -17.3